## Computed effects of one substituent (gas phase, 298.15 K, machine-learned potential, ±3 kJ/mol)

### Bond dissociation enthalpy

| substituent | molecule | product | bond dissociation enthalpy (kJ/mol) |
| --- | --- | --- | --- |
| dimethylamino | CN(C)c1nc2ccc(-c3ccccc3)cc2[nH]1 | CN(C)c1nc2c[c]c(-c3ccccc3)cc2[nH]1 + [H] | 471.5 |
| aminomethyl | NCc1nc2ccc(-c3ccccc3)cc2[nH]1 | NCc1nc2c[c]c(-c3ccccc3)cc2[nH]1 + [H] | 471.8 |
| cyclopropyl | c1ccc(-c2ccc3nc(C4CC4)[nH]c3c2)cc1 | [c]1cc2nc(C3CC3)[nH]c2cc1-c1ccccc1 + [H] | 472.0 |
| isopropyl | CC(C)c1nc2ccc(-c3ccccc3)cc2[nH]1 | CC(C)c1nc2c[c]c(-c3ccccc3)cc2[nH]1 + [H] | 472.0 |
| methoxy | COc1nc2ccc(-c3ccccc3)cc2[nH]1 | COc1nc2c[c]c(-c3ccccc3)cc2[nH]1 + [H] | 472.1 |
| methyl | Cc1nc2ccc(-c3ccccc3)cc2[nH]1 | Cc1nc2c[c]c(-c3ccccc3)cc2[nH]1 + [H] | 472.2 |
| hydroxymethyl | OCc1nc2ccc(-c3ccccc3)cc2[nH]1 | OCc1nc2c[c]c(-c3ccccc3)cc2[nH]1 + [H] | 472.2 |
| H | c1ccc(-c2ccc3nc[nH]c3c2)cc1 | [c]1cc2nc[nH]c2cc1-c1ccccc1 + [H] | 472.2 |
| hydroxy | Oc1nc2ccc(-c3ccccc3)cc2[nH]1 | Oc1nc2c[c]c(-c3ccccc3)cc2[nH]1 + [H] | 472.3 |
| methylthio | CSc1nc2ccc(-c3ccccc3)cc2[nH]1 | CSc1nc2c[c]c(-c3ccccc3)cc2[nH]1 + [H] | 472.3 |
| vinyl | C=Cc1nc2ccc(-c3ccccc3)cc2[nH]1 | C=Cc1nc2c[c]c(-c3ccccc3)cc2[nH]1 + [H] | 472.3 |
| carbamoyl | NC(=O)c1nc2ccc(-c3ccccc3)cc2[nH]1 | NC(=O)c1nc2c[c]c(-c3ccccc3)cc2[nH]1 + [H] | 472.4 |
| mercapto | Sc1nc2ccc(-c3ccccc3)cc2[nH]1 | Sc1nc2c[c]c(-c3ccccc3)cc2[nH]1 + [H] | 472.5 |
| ethynyl | C#Cc1nc2ccc(-c3ccccc3)cc2[nH]1 | C#Cc1nc2c[c]c(-c3ccccc3)cc2[nH]1 + [H] | 472.5 |
| chloro | Clc1nc2ccc(-c3ccccc3)cc2[nH]1 | Clc1nc2c[c]c(-c3ccccc3)cc2[nH]1 + [H] | 472.7 |
| bromo | Brc1nc2ccc(-c3ccccc3)cc2[nH]1 | Brc1nc2c[c]c(-c3ccccc3)cc2[nH]1 + [H] | 472.7 |
| formyl | O=Cc1nc2ccc(-c3ccccc3)cc2[nH]1 | O=Cc1nc2c[c]c(-c3ccccc3)cc2[nH]1 + [H] | 472.8 |
| carboxy | O=C(O)c1nc2ccc(-c3ccccc3)cc2[nH]1 | O=C(O)c1nc2c[c]c(-c3ccccc3)cc2[nH]1 + [H] | 473.2 |
| cyano | N#Cc1nc2ccc(-c3ccccc3)cc2[nH]1 | N#Cc1nc2c[c]c(-c3ccccc3)cc2[nH]1 + [H] | 473.4 |
| nitro | O=[N+]([O-])c1nc2ccc(-c3ccccc3)cc2[nH]1 | O=[N+]([O-])c1nc2c[c]c(-c3ccccc3)cc2[nH]1 + [H] | 473.4 |

### Proton affinity

| substituent | molecule | product | proton affinity (kJ/mol) |
| --- | --- | --- | --- |
| trifluoromethyl | O=C(OCS)c1cccc(C(F)(F)F)c1 | [OH+]=C(OCS)c1cccc(C(F)(F)F)c1 | 815.6 |
| methylsulfonyl | CS(=O)(=O)c1cccc(C(=O)OCS)c1 | CS(=O)(=O)c1cccc(C(=[OH+])OCS)c1 | 819.1 |
| formyl | O=Cc1cccc(C(=O)OCS)c1 | O=Cc1cccc(C(=[OH+])OCS)c1 | 825.8 |
| bromo | O=C(OCS)c1cccc(Br)c1 | [OH+]=C(OCS)c1cccc(Br)c1 | 826.0 |
| fluoro | O=C(OCS)c1cccc(F)c1 | [OH+]=C(OCS)c1cccc(F)c1 | 827.6 |
| carboxy | O=C(O)c1cccc(C(=O)OCS)c1 | O=C(O)c1cccc(C(=[OH+])OCS)c1 | 830.5 |
| acetyl | CC(=O)c1cccc(C(=O)OCS)c1 | CC(=O)c1cccc(C(=[OH+])OCS)c1 | 831.2 |
| carbamoyl | NC(=O)c1cccc(C(=O)OCS)c1 | NC(=O)c1cccc(C(=[OH+])OCS)c1 | 838.1 |
| methoxycarbonyl | COC(=O)c1cccc(C(=O)OCS)c1 | COC(=O)c1cccc(C(=[OH+])OCS)c1 | 839.3 |
| hydroxy | O=C(OCS)c1cccc(O)c1 | Oc1cccc(C(=[OH+])OCS)c1 | 841.2 |
| H | O=C(OCS)c1ccccc1 | [OH+]=C(OCS)c1ccccc1 | 841.5 |
| acetoxy | CC(=O)Oc1cccc(C(=O)OCS)c1 | CC(=O)Oc1cccc(C(=[OH+])OCS)c1 | 847.2 |
| methyl | Cc1cccc(C(=O)OCS)c1 | Cc1cccc(C(=[OH+])OCS)c1 | 847.4 |
| methoxy | COc1cccc(C(=O)OCS)c1 | COc1cccc(C(=[OH+])OCS)c1 | 847.6 |
| phenyl | O=C(OCS)c1cccc(-c2ccccc2)c1 | [OH+]=C(OCS)c1cccc(-c2ccccc2)c1 | 848.3 |
| ethyl | CCc1cccc(C(=O)OCS)c1 | CCc1cccc(C(=[OH+])OCS)c1 | 848.9 |
| tert-butyl | CC(C)(C)c1cccc(C(=O)OCS)c1 | CC(C)(C)c1cccc(C(=[OH+])OCS)c1 | 851.4 |
| amino | Nc1cccc(C(=O)OCS)c1 | Nc1cccc(C(=[OH+])OCS)c1 | 854.8 |
| hydroxymethyl | O=C(OCS)c1cccc(CO)c1 | OCc1cccc(C(=[OH+])OCS)c1 | 856.0 |
| dimethylamino | CN(C)c1cccc(C(=O)OCS)c1 | CN(C)c1cccc(C(=[OH+])OCS)c1 | 866.3 |

| substituent | molecule | product | proton affinity (kJ/mol) |
| --- | --- | --- | --- |
| hydroxy | O=Cc1cccc(C(=O)OCO)c1 | O=Cc1cccc(C(=O)[OH+]CO)c1 | 738.1 |
| H | COC(=O)c1cccc(C=O)c1 | C[OH+]C(=O)c1cccc(C=O)c1 | 739.7 |
| mercapto | O=Cc1cccc(C(=O)OCS)c1 | O=Cc1cccc(C(=O)[OH+]CS)c1 | 740.9 |
| ethynyl | C#CCOC(=O)c1cccc(C=O)c1 | C#CC[OH+]C(=O)c1cccc(C=O)c1 | 745.4 |
| methylsulfonyl | CS(=O)(=O)COC(=O)c1cccc(C=O)c1 | CS(=O)(=O)C[OH+]C(=O)c1cccc(C=O)c1 | 750.0 |
| methyl | CCOC(=O)c1cccc(C=O)c1 | CC[OH+]C(=O)c1cccc(C=O)c1 | 757.3 |
| methylthio | CSCOC(=O)c1cccc(C=O)c1 | CSC[OH+]C(=O)c1cccc(C=O)c1 | 758.0 |
| vinyl | C=CCOC(=O)c1cccc(C=O)c1 | C=CC[OH+]C(=O)c1cccc(C=O)c1 | 760.1 |
| ethyl | CCCOC(=O)c1cccc(C=O)c1 | CCC[OH+]C(=O)c1cccc(C=O)c1 | 760.7 |
| carboxy | O=Cc1cccc(C(=O)OCC(=O)O)c1 | O=Cc1cccc(C(=O)[OH+]CC(=O)O)c1 | 762.6 |
| isopropyl | CC(C)COC(=O)c1cccc(C=O)c1 | CC(C)C[OH+]C(=O)c1cccc(C=O)c1 | 764.6 |
| acetoxy | CC(=O)OCOC(=O)c1cccc(C=O)c1 | CC(=O)OC[OH+]C(=O)c1cccc(C=O)c1 | 765.2 |
| formyl | O=CCOC(=O)c1cccc(C=O)c1 | O=CC[OH+]C(=O)c1cccc(C=O)c1 | 766.9 |
| tert-butyl | CC(C)(C)COC(=O)c1cccc(C=O)c1 | CC(C)(C)C[OH+]C(=O)c1cccc(C=O)c1 | 768.8 |
| cyclopropyl | O=Cc1cccc(C(=O)OCC2CC2)c1 | O=Cc1cccc(C(=O)[OH+]CC2CC2)c1 | 770.7 |
| phenyl | O=Cc1cccc(C(=O)OCc2ccccc2)c1 | O=Cc1cccc(C(=O)[OH+]Cc2ccccc2)c1 | 773.0 |
| methoxycarbonyl | COC(=O)COC(=O)c1cccc(C=O)c1 | COC(=O)C[OH+]C(=O)c1cccc(C=O)c1 | 778.5 |
| hydroxymethyl | O=Cc1cccc(C(=O)OCCO)c1 | O=Cc1cccc(C(=O)[OH+]CCO)c1 | 782.6 |
| acetyl | CC(=O)COC(=O)c1cccc(C=O)c1 | CC(=O)C[OH+]C(=O)c1cccc(C=O)c1 | 791.5 |